**Bonds broken and formed, computed (isolated molecules, 298.15 K, bond dissociation enthalpies in kJ/mol, ±2 kJ/mol)**

C=CCS(=O)(=O)NC + hydrogen fluoride, F → fluoromethane, CF + C=CCS(N)(=O)=O: ΔH 32.3 kJ/mol
  broken: C-N in C=CCS(=O)(=O)NC 368.6, F-H in hydrogen fluoride, F 570.3
  formed: C-F in fluoromethane, CF 461.5, N-H in C=CCS(N)(=O)=O 445.1